Calculated forces (±9 meV/Å), one bond to hydrogen stretched or pressed. Atoms in the order of the SMILES, hydrogens last

molecule	bond	relaxed length (Å)	length (Å)	force on H, away from its neighbour (meV/Å)	energy above the relaxed shape (meV)
C=C[C@@H](F)OC(=O)C[S@](C)=O	C1–H12	1.081	1.298	-4226	557
C[C@@H]1C[C@@H]1[C@H]1CO1	C3–H13	1.082	1.189	-2735	163
CS[C@H]1C=C[C@H](O)C=C1	C4–H14	1.082	0.952	6604	376